## Calculated geometry of FC(F)C1CCCCC1 (difluoromethylcyclohexane), C7H12F2 (gas phase, Å, at the energy minimum)

21
FC(F)C1CCCCC1
H -0.051 1.659 -0.396
C -0.276 -0.304 -1.230
H -2.128 -1.399 -1.080
H -0.480 0.068 -2.237
C -1.312 -1.129 0.905
F 2.486 2.049 -0.516
H 1.343 1.009 1.536
H 0.326 -1.209 -1.339
C 0.526 0.729 -0.441
H -1.111 0.812 1.806
C -0.512 -0.096 1.692
C 1.798 1.073 -1.172
H 1.430 -0.641 0.941
F 2.627 -0.008 -1.240
C -1.579 -0.644 -0.515
H -2.213 0.247 -0.478
H -0.301 -0.464 2.697
H 1.628 1.418 -2.192
H -2.251 -1.349 1.413
C 0.795 0.247 0.983
H -0.745 -2.064 0.863

Rotational constants (GHz): 3.029, 1.037, 0.911